Conformers, calculated (isolated molecules, atoms numbered as in the SMILES, hydrogens last, ±0.004 eV)

C[C@H](c1ncncn1)[C@@H]1CCSCO1

conformer	shape	relative energy (eV)
1	C1-C2-C3-N4 -72°; C1-C2-C9-C10 -62°; C2 on C9 equatorial	0.000
2	C1-C2-C3-N4 166°; C1-C2-C9-C10 59°; C2 on C9 equatorial	0.041
3	C1-C2-C3-N4 -23°; C1-C2-C9-C10 -165°; C2 on C9 equatorial	0.072
4	C1-C2-C3-N4 125°; C1-C2-C9-C10 -64°; C2 on C9 axial	0.100
5	C1-C2-C3-N4 107°; C1-C2-C9-C10 -62°	0.185

OB(OCc1c[nH]c(OC(F)(F)F)n1)c1ncno1

conformer	shape	relative energy (eV)
1	H20-O1-B2-O3 180°; O1-B2-O3-C4 -7°; B2-O3-C4-C5 -102°; O3-C4-C5-C6 -111°; N7-C8-O9-C10 178°	0.000
2	H20-O1-B2-O3 1°; O1-B2-O3-C4 -176°; B2-O3-C4-C5 89°; O3-C4-C5-C6 -101°; N7-C8-O9-C10 178°	0.070
3	H20-O1-B2-O3 1°; O1-B2-O3-C4 -178°; B2-O3-C4-C5 94°; O3-C4-C5-C6 -100°; N7-C8-O9-C10 -174°	0.071
4	H20-O1-B2-O3 -179°; O1-B2-O3-C4 -178°; B2-O3-C4-C5 86°; O3-C4-C5-C6 -104°; N7-C8-O9-C10 -176°	0.094
5	H20-O1-B2-O3 180°; O1-B2-O3-C4 -180°; B2-O3-C4-C5 -178°; O3-C4-C5-C6 2°; N7-C8-O9-C10 177°	0.098

COC(=O)/C=C/c1cccc(CCO)c1

conformer	shape	relative energy (eV)
1	C1-O2-C3-O4 0°; O2-C3-C5-C6 -179°; C5-C6-C7-C8 179°; C10-C11-C12-C13 -83°; C11-C12-C13-O14 -62°	0.000
2	C1-O2-C3-O4 0°; O2-C3-C5-C6 179°; C5-C6-C7-C8 175°; C10-C11-C12-C13 -87°; C11-C12-C13-O14 -63°	0.001
3	C1-O2-C3-O4 0°; O2-C3-C5-C6 180°; C5-C6-C7-C8 -4°; C10-C11-C12-C13 84°; C11-C12-C13-O14 63°	0.007
4	C1-O2-C3-O4 0°; O2-C3-C5-C6 0°; C5-C6-C7-C8 3°; C10-C11-C12-C13 93°; C11-C12-C13-O14 -62°	0.033
5	C1-O2-C3-O4 0°; O2-C3-C5-C6 -178°; C5-C6-C7-C8 2°; C10-C11-C12-C13 85°; C11-C12-C13-O14 -67°	0.055